Calculated bond dissociation enthalpies (gas phase, 298.15 K, some bonds left out, ±1.8 kJ/mol):

C#CN1CC1

bond: radicals formed | bond dissociation enthalpy (kJ/mol)
C-H: C#CN1[CH]C1 + [H] | 443.4
C-N: [C]#C + C1C[N]1 | 462.7
C-H: [C]#CN1CC1 + [H] | 520.7

C=C=CS(C)(=O)=O

C-S: [CH]=C=C + C[S](=O)=O | 242.7
C-S: C=C=C[S](=O)=O + [CH3] | 296.8
C-H: [CH]=C=CS(C)(=O)=O + [H] | 380.8
C-H: C=C=[C]S(C)(=O)=O + [H] | 397.1
C-H: [CH2]S(=O)(=O)C=C=C + [H] | 432.8

COC(C)(C)CC1CC1

C-C: CO[C](C)C + [CH2]C1CC1 | 342.6
C-O: [CH3] + CC(C)([O])CC1CC1 | 345.2
C-O: C[O] + C[C](C)CC1CC1 | 356.9
C-C: CO[C](C)CC1CC1 + [CH3] | 358.0
C-H: [CH2]OC(C)(C)CC1CC1 + [H] | 398.3
C-H: COC(C)(C)[CH]C1CC1 + [H] | 402.0
C-C: [CH2]C(C)(C)OC + [CH]1CC1 | 412.3
C-H: [CH2]C(C)(CC1CC1)OC + [H] | 427.4
C-H: COC(C)(C)C[C]1CC1 + [H] | 443.7
C-H: COC(C)(C)CC1[CH]C1 + [H] | 454.2

COC(CBr)OC

C-Br: [CH2]C(OC)OC + [Br] | 295.8
C-O: C[O] + CO[CH]CBr | 348.3
C-O: [CH3] + COC([O])CBr | 353.6
C-C: CO[CH]OC + [CH2]Br | 366.4
C-H: [CH2]OC(CBr)OC + [H] | 412.7
C-H: COC([CH]Br)OC + [H] | 415.5

ClC1=NOCC1

C-H: ClC1=NOC[CH]1 + [H] | 351.2
C-H: ClC1=NO[CH]C1 + [H] | 391.8
C-Cl: [Cl] + [C]1=NOCC1 | 399.5

N#CC(N)CC1CCC1

C-C: N#C[CH]N + [CH2]C1CCC1 | 309.5
C-N: N#C[CH]CC1CCC1 + [NH2] | 326.8
C-H: N#C[C](N)CC1CCC1 + [H] | 347.9
C-C: [CH2]C(N)C#N + [CH]1CCC1 | 387.4
C-H: N#CC(N)C[C]1CCC1 + [H] | 413.0
C-H: N#CC(N)[CH]C1CCC1 + [H] | 418.4
C-H: N#CC(N)CC1C[CH]C1 + [H] | 419.3
C-H: N#CC(N)CC1[CH]CC1 + [H] | 421.3
N-H: N#CC([NH])CC1CCC1 + [H] | 430.1
C-C: [C]#N + N[CH]CC1CCC1 | 474.3

COCSCC=O

C-S: COC[S] + [CH2]C=O | 281.3
C-S: [CH2]OC + O=CC[S] | 304.9
C-C: [CH2]SCOC + [CH]=O | 321.2
C-O: C[O] + [CH2]SCC=O | 334.8
C-O: [CH3] + [O]CSCC=O | 349.5
C-H: COCS[CH]C=O + [H] | 356.5
C-H: COCSC[C]=O + [H] | 375.3
C-H: CO[CH]SCC=O + [H] | 390.3
C-H: [CH2]OCSCC=O + [H] | 413.0

COCSCOC

C-S: [CH2]OC + COC[S] | 302.8
C-O: C[O] + [CH2]SCOC | 335.7
C-O: [CH3] + COCSC[O] | 348.3
C-H: CO[CH]SCOC + [H] | 397.7
C-H: [CH2]OCSCOC + [H] | 413.6